# Computed electron affinities of radicals (isolated molecules, 298.15 K, from a machine-learned potential, ±0.02 eV)

radical             anion                electron affinity (eV)
C#CC[C]1CCCC1=O     C#CC[C-]1CCCC1=O     1.801
C#CCC1CC[CH]C1=O    C#CCC1CC[CH-]C1=O    1.906
[C]#CCC1CCCC1=O     [C-]#CCC1CCCC1=O     3.151
[O]C(=O)c1nnn[nH]1  O=C([O-])c1nnn[nH]1  4.612
O=C(O)C1=NN=N[N]1   O=C(O)c1nnn[n-]1     4.980